**Tautomeric equilibria (computed, isolated molecules, 298.15 K, from a machine-learned potential, ±0.02 eV)**

| tautomer A | tautomer B | ΔH (A to B) (eV) | ΔG (A to B) (eV) | B at equilibrium (%) |
| --- | --- | --- | --- | --- |
| C#CCC#CCC(=O)O | C#CCC#CC=C(O)O | 0.682 | 0.694 | <1 |
| C#CCC#CCC(=O)OC | C#CCC#CC=C(O)OC | 0.737 | 0.767 | <1 |
| C#CCC#CCC=O | C#CCC#CC=CO | 0.040 | 0.076 | 5 |
| C#CCC#CCOC(C)=O | C#CCC#CCOC(=C)O | 1.124 | 1.146 | <1 |
| C=CCC#CCC(=O)OC | C=CCC#CC=C(O)OC | 0.777 | 0.798 | <1 |
| C=CCC#CCC(C)=O | C=CCC#CCC(=C)O | 0.515 | 0.531 | <1 |
| C=CCC#CCC(C)=O | C=CCC#CC=C(C)O | 0.110 | 0.136 | <1 |
| CC(=O)CC#CCBr | CC(O)=CC#CCBr | 0.109 | 0.130 | <1 |
| CC(=O)CC#CCBr | C=C(O)CC#CCBr | 0.486 | 0.510 | <1 |
| CC(=O)CC#CCC#N | CC(O)=CC#CCC#N | 0.111 | 0.138 | <1 |
| CC(=O)CC#CCC#N | C=C(O)CC#CCC#N | 0.473 | 0.500 | <1 |
| CC(=O)CC#CCC(=O)O | CC(O)=CC#CCC(=O)O | 0.065 | 0.103 | 2 |
| CC(=O)CC#CCC(=O)O | C=C(O)CC#CC=C(O)O | 1.222 | 1.264 | <1 |
| CC(=O)CC#CCC(=O)O | C=C(O)CC#CCC(=O)O | 0.486 | 0.523 | <1 |
| CC(=O)CC#CCC(=O)O | CC(O)=CC#CC=C(O)O | 0.827 | 0.852 | <1 |
| CC(=O)CC#CCC(C)=O | C=C(O)CC#CC=C(C)O | 0.603 | 0.657 | <1 |
| CC(=O)CC#CCC(C)=O | CC(O)=CC#CC=C(C)O | 0.216 | 0.286 | <1 |
| CC(=O)CC#CCC(C)=O | C=C(O)CC#CCC(C)=O | 0.490 | 0.522 | <1 |
| CC(=O)CC#CCC(C)=O | CC(=O)CC#CC=C(C)O | 0.044 | 0.084 | 4 |